**Bond lengths and angles (computed, gas phase, atoms numbered as in the SMILES, hydrogens last)**

N[C@@H]1C=C[C@@H](C(F)F)C=C1:

bond	length (Å)
N1-C2	1.469
C2-C3	1.498
C3=C4	1.333
C4-C5	1.499
C5-C6	1.517
C6-F7	1.360
C6-F8	1.360
C5-C9	1.499
C9=C10	1.333
C10-C2	1.502
N1-H11	1.013
N1-H12	1.012
C2-H13	1.095
C3-H14	1.082
C4-H15	1.082
C5-H16	1.096
C6-H17	1.090
C9-H18	1.082
C10-H19	1.084

angle	value (degrees)
N1-C2-C3	108.4
N1-C2-C10	113.4
C3-C2-C10	111.9
C2-C3-C4	124.2
C3-C4-C5	123.4
C4-C5-C6	110.1
C4-C5-C9	112.8
C6-C5-C9	109.9
C5-C6-F7	110.0
C5-C6-F8	110.1
F7-C6-F8	106.7
C5-C9-C10	123.2
C9-C10-C2	124.4

N[C@@H]1C=C[C@@H](C2CC2)C=C1:

bond	length (Å)
N1-C2	1.471
C2-C3	1.502
C3=C4	1.334
C4-C5	1.498
C5-C6	1.516
C6-C7	1.501
C7-C8	1.506
C5-C9	1.499
C9=C10	1.333
C10-C2	1.498
C8-C6	1.500
N1-H11	1.013
N1-H12	1.013
C2-H13	1.095
C3-H14	1.085
C4-H15	1.084
C5-H16	1.099
C6-H17	1.082
C7-H18	1.081
C7-H19	1.079
C8-H20	1.079
C8-H21	1.081
C9-H22	1.084
C10-H23	1.083

angle	value (degrees)
N1-C2-C3	113.5
N1-C2-C10	108.4
C3-C2-C10	111.9
C2-C3-C4	124.1
C3-C4-C5	123.8
C4-C5-C6	110.9
C4-C5-C9	112.1
C6-C5-C9	110.9
C5-C6-C7	119.2
C5-C6-C8	119.2
C7-C6-C8	60.3
C6-C7-C8	59.9
C7-C8-C6	59.9
C5-C9-C10	124.1